**Reaction enthalpies from bond strengths (calculated, isolated molecules, 298.15 K, bond dissociation enthalpies in kJ/mol, machine-learned potential, ±2 kJ/mol)**

O=C1OC(C(=O)O)CC1O + methane (C) → COC(=O)C1CC(O)C(=O)O1 + hydrogen ([H][H])
Broken: O-H in O=C1OC(C(=O)O)CC1O 466.7, C-H in methane (C) 438.0
Formed: O-C in COC(=O)C1CC(O)C(=O)O1 377.9, H-H in hydrogen ([H][H]) 435.4
ΔH = 904.7 - 813.3 = 91.4 kJ/mol